Geometry, calculated (isolated molecules, Å, at the energy minimum)

31
C14H15NO
H -0.5147 -3.5028 -1.5459
C 2.8987 -0.1621 0.7329
C -0.5070 -0.0675 0.1980
H -4.2823 -1.5101 -0.4083
H 1.7144 -1.6460 1.6522
C 0.6633 -0.5193 -0.3934
H -2.5668 -0.4461 0.6408
C -0.0622 4.3730 1.4756
C 2.6489 -1.1022 1.6413
H 3.8421 0.3719 0.7473
H 1.5273 2.0133 0.7437
H -4.6833 -3.2187 -0.1295
C 0.3489 3.5168 -0.9761
H -0.5345 0.9029 0.6764
H 1.2255 2.0186 -2.1797
C -1.6686 -2.0744 -0.4517
C -3.9477 -2.4421 0.0504
H -3.8291 -2.2943 1.1251
C -0.4978 -2.5399 -1.0558
C 0.1158 4.0102 0.3344
C 1.9482 0.2819 -0.3503
O -2.7461 -2.8988 -0.5389
H 2.4574 0.1432 -1.3108
H -0.2261 4.7185 2.4658
C 1.0912 2.4079 -1.1788
C -1.6740 -0.8338 0.1758
C 0.6479 -1.7669 -1.0243
H -0.0761 4.0367 -1.8196
H 1.5510 -2.1368 -1.4943
N 1.7518 1.7164 -0.1961
H 3.3838 -1.3497 2.3935
SMILES: C#C/C=C\N[C@@H](C=C)c1ccc(OC)cc1

17
C4H9NO2S
S 0.0657 -0.8877 0.8096
O -0.9498 -1.8795 0.6175
H 0.8281 -0.6840 -1.9359
C 0.0179 -0.0698 -2.3181
H -0.7961 -0.7257 -2.6228
H 0.8559 0.2942 2.6862
O 1.3975 -1.1081 0.3161
H 1.3509 1.1347 -0.4249
C 0.1854 -0.5479 2.5371
C -0.4713 0.9155 -1.2944
H 0.3685 0.4689 -3.1974
H -1.2601 1.5707 -1.6425
C -0.5159 0.6484 0.1625
H -0.8057 -0.3462 2.9328
N 0.4494 1.6074 -0.3786
H 0.5978 -1.4474 2.9882
H -1.3182 1.0566 0.7646
SMILES: C[C@@H]1N[C@@H]1S(C)(=O)=O